## Computed bonds broken and formed (isolated molecules, 298.15 K, bond dissociation enthalpies in kcal/mol, from a machine-learned potential, ±0.6 kcal/mol)

N#Cc1cc(CO)on1 + C (methane) -> CC(O)c1cc(C#N)no1 + [H][H] (hydrogen)
Broken: C-H in N#Cc1cc(CO)on1 83.3, C-H in C (methane) 104.7
Formed: C-C in CC(O)c1cc(C#N)no1 76.0, H-H in [H][H] (hydrogen) 104.1
ΔH = 188.0 - 180.1 = 7.9 kcal/mol

CC(=O)OC1CCC(=O)C(C(C)(C)C)C1 + [H][H] (hydrogen) -> CC(C)(C)C1CC(OC=O)CCC1=O + C (methane)
Broken: C-C in CC(=O)OC1CCC(=O)C(C(C)(C)C)C1 94.0, H-H in [H][H] (hydrogen) 104.1
Formed: C-H in CC(C)(C)C1CC(OC=O)CCC1=O 98.5, C-H in C (methane) 104.7
ΔH = 198.1 - 203.2 = -5.1 kcal/mol

[SiH3]c1ccc(-c2ccccc2)s1 + C (methane) -> Cc1ccc([SiH3])s1 + c1ccccc1 (benzene)
Broken: C-C in [SiH3]c1ccc(-c2ccccc2)s1 123.2, C-H in C (methane) 104.7
Formed: C-C in Cc1ccc([SiH3])s1 108.1, C-H in c1ccccc1 (benzene) 112.6
ΔH = 227.9 - 220.7 = 7.2 kcal/mol

O=[N+]([O-])CC=Cc1cccc([N+](=O)[O-])c1 + OO (hydrogen peroxide) -> O=[N+]([O-])c1cccc(O)c1 + O=[N+]([O-])CC=CO
Broken: C-C in O=[N+]([O-])CC=Cc1cccc([N+](=O)[O-])c1 117.4, O-O in OO (hydrogen peroxide) 50.1
Formed: C-O in O=[N+]([O-])c1cccc(O)c1 112.1, C-O in O=[N+]([O-])CC=CO 113.0
ΔH = 167.5 - 225.1 = -57.6 kcal/mol